Geometry (calculated, gas phase, Å, at the energy minimum)

C[C@@]12CCS[C@@H]1C[C@H]2C(=O)C[C@]1(S(C)(=O)=O)SC[C@@H]1[Si](C)(C)C, C16H28O3S3Si

Rotational constants (GHz): 0.294, 0.146, 0.128

51
C[C@@]12CCS[C@@H]1C[C@H]2C(=O)C[C@]1(S(C)(=O)=O)SC[C@@H]1[Si](C)(C)C C16H28O3S3Si
C 0.3690 -3.1459 1.3873
C 1.6199 -2.3322 1.1156
C 1.9730 -1.3703 2.2388
C 3.4375 -0.9883 2.0726
S 4.2886 -2.5291 1.6196
C 2.8562 -3.2091 0.7469
C 2.6871 -2.8264 -0.7388
C 1.7105 -1.7147 -0.3334
C 0.4125 -1.6086 -1.0703
O 0.0231 -2.4511 -1.8516
C -0.4992 -0.4393 -0.7127
C -0.0145 0.9651 -1.0538
S 0.6007 1.0218 -2.7632
C -0.7045 0.3048 -3.7179
O 1.7344 0.1446 -2.8359
O 0.7290 2.3962 -3.1540
S 1.3038 1.7059 -0.0215
C 0.1417 3.1035 -0.2308
C -0.9642 2.1554 -0.7582
Si -2.3577 1.9774 0.5162
C -3.1244 3.6786 0.6009
C -1.6972 1.5077 2.2002
C -3.6647 0.7600 -0.0355
H -0.5002 -2.5049 1.5515
H 0.5124 -3.7467 2.2857
H 0.1402 -3.8161 0.5586
H 1.8366 -1.8783 3.1961
H 1.3313 -0.4853 2.2220
H 3.8798 -0.6137 2.9929
H 3.5732 -0.2366 1.2959
H 2.7860 -4.2691 0.9832
H 3.5835 -2.5086 -1.2635
H 2.1793 -3.6031 -1.3086
H 2.1878 -0.7354 -0.3038
H -1.4544 -0.6190 -1.2063
H -0.6657 -0.4648 0.3667
H -0.3972 0.4328 -4.7537
H -1.6280 0.8499 -3.5354
H -0.7954 -0.7504 -3.4726
H -0.0688 3.6172 0.7053
H 0.5088 3.8018 -0.9768
H -1.4264 2.5400 -1.6735
H -3.9353 3.6934 1.3310
H -3.5425 3.9689 -0.3643
H -2.4024 4.4413 0.8944
H -2.4868 1.6213 2.9457
H -1.3510 0.4747 2.2451
H -0.8645 2.1456 2.4984
H -3.9500 0.9236 -1.0764
H -3.3489 -0.2773 0.0697
H -4.5619 0.8928 0.5721

C[C@@]12CCS[C@H]1C[C@@H]2C(=O)C[C@]1(S(C)(=O)=O)SC[C@@H]1[Si](C)(C)C, C16H28O3S3Si

Rotational constants (GHz): 0.304, 0.130, 0.115

51
C[C@@]12CCS[C@H]1C[C@@H]2C(=O)C[C@]1(S(C)(=O)=O)SC[C@@H]1[Si](C)(C)C C16H28O3S3Si
C -2.1188 -3.5454 1.8479
C -1.1124 -2.9280 0.8848
C 0.3001 -3.1882 1.3787
C 0.5347 -4.6929 1.0155
S -0.6525 -5.2454 -0.3139
C -1.0922 -3.5118 -0.5177
C -2.3005 -2.6396 -0.9097
C -1.8023 -1.6742 0.2065
C -0.8130 -0.6366 -0.2258
O -0.4525 -0.4933 -1.3773
C -0.2213 0.2038 0.8916
C -0.4436 1.6981 0.6651
S 0.1728 2.4852 2.1668
C -0.2826 4.1919 2.0905
O 1.6070 2.3982 2.0969
O -0.5251 1.9127 3.2834
S -2.1929 2.0892 0.2542
C -1.3109 2.4243 -1.3251
C 0.0678 2.3866 -0.6294
Si 1.6177 1.8720 -1.6251
C 1.1190 1.4894 -3.3814
C 2.6905 3.4065 -1.6204
C 2.6208 0.4885 -0.8759
H -2.1711 -2.9216 2.7419
H -3.1170 -3.6070 1.4187
H -1.8247 -4.5501 2.1449
H 0.4367 -3.0391 2.4497
H 1.0248 -2.5699 0.8476
H 1.5485 -4.8505 0.6587
H 0.3695 -5.3366 1.8761
H -0.2502 -3.0521 -1.0390
H -3.2693 -3.0653 -0.6669
H -2.2945 -2.2503 -1.9230
H -2.5566 -1.1987 0.8347
H 0.8483 -0.0030 0.9550
H -0.6770 -0.0719 1.8425
H -1.3574 4.2746 1.9667
H 0.0248 4.5807 3.0591
H 0.2576 4.6983 1.2979
H -1.5818 3.3759 -1.7740
H -1.4729 1.6111 -2.0263
H 0.2880 3.4191 -0.3463
H 0.5436 2.3083 -3.8176
H 0.5216 0.5812 -3.4352
H 2.0095 1.3529 -3.9981
H 2.9886 3.6598 -0.6008
H 3.5984 3.2591 -2.2071
H 2.1616 4.2646 -2.0407
H 2.8660 0.7039 0.1654
H 3.5616 0.4082 -1.4250
H 2.1134 -0.4728 -0.9391